**Computed geometry (isolated molecules, Å, at the energy minimum)**

**C[Si](C)(C)c1ccc(C(F)F)o1, C8H12F2OSi**

24
C[Si](C)(C)c1ccc(C(F)F)o1 C8H12F2OSi
C 1.15 -0.59 2.27
Si 1.21 -0.74 0.41
C 2.86 -0.18 -0.26
C 0.83 -2.49 -0.11
C -0.07 0.40 -0.33
C 0.00 1.49 -1.15
C -1.33 1.97 -1.36
C -2.12 1.13 -0.65
C -3.59 1.07 -0.43
F -4.19 1.93 -1.28
F -3.91 1.45 0.83
O -1.39 0.17 -0.02
H 0.16 -0.84 2.64
H 1.38 0.43 2.59
H 1.87 -1.26 2.74
H 2.90 -0.26 -1.34
H 3.67 -0.79 0.15
H 3.07 0.86 0.02
H 1.54 -3.19 0.34
H 0.88 -2.60 -1.19
H -0.17 -2.77 0.21
H 0.91 1.91 -1.56
H -1.66 2.80 -1.95
H -4.00 0.08 -0.59

Rotational constants (GHz): 1.675, 0.395, 0.364

**C[Si](C)(C)c1ccc(C2CCC2)o1, C11H18OSi**

31
C[Si](C)(C)c1ccc(C2CCC2)o1 C11H18OSi
C -1.76 -1.68 3.14
Si -1.64 -1.21 1.34
C -1.61 -2.72 0.25
C -3.06 -0.11 0.84
C -0.04 -0.27 1.14
C 0.94 0.09 2.02
C 1.92 0.82 1.28
C 1.48 0.85 -0.01
C 2.03 1.43 -1.25
C 1.13 2.33 -2.13
C 1.80 1.72 -3.38
C 2.23 0.52 -2.49
O 0.29 0.20 -0.11
H -1.76 -0.80 3.78
H -2.68 -2.23 3.33
H -0.93 -2.32 3.44
H -1.48 -2.44 -0.80
H -2.55 -3.28 0.33
H -0.80 -3.39 0.53
H -4.01 -0.64 0.92
H -3.11 0.78 1.47
H -2.95 0.22 -0.19
H 0.95 -0.14 3.07
H 2.84 1.25 1.64
H 2.96 1.95 -1.01
H 1.20 3.41 -1.98
H 0.09 2.02 -2.05
H 1.18 1.51 -4.24
H 2.67 2.30 -3.69
H 3.21 0.09 -2.64
H 1.47 -0.26 -2.51

Rotational constants (GHz): 1.323, 0.371, 0.335